# Geometry (computed, isolated molecules, Å, at the energy minimum)

41
C13H18F5NO4
C -0.121 0.002 1.702
C 1.539 -0.228 -1.858
H -2.691 1.187 -0.345
H 2.093 -1.604 1.794
H 1.746 2.448 2.660
O 2.907 0.065 0.868
C -0.788 0.705 -1.233
C -0.679 2.195 -1.554
O 0.560 -2.908 -0.481
H -2.251 0.454 -2.755
H 2.572 -0.252 -1.521
H -1.119 -2.168 0.298
H -2.196 -0.472 -0.125
F -1.864 2.691 -2.007
C -1.832 0.553 -0.120
O 1.028 2.073 2.133
H -0.380 2.792 -0.692
C -1.296 -0.004 -2.503
H -0.619 0.201 -3.334
H 3.374 0.059 1.704
H 2.427 -1.771 0.075
F 0.059 -2.059 2.929
N -1.533 -1.429 -2.290
H 1.276 -1.229 -2.195
F 0.230 2.427 -2.542
F -1.002 -0.429 3.866
C 0.614 -0.712 0.490
H -2.247 -1.760 -2.924
H -2.061 0.918 1.989
H 1.106 1.163 -0.328
C 0.926 0.788 2.509
C -1.272 0.931 1.239
C 0.627 0.267 -0.734
C -0.728 -1.009 2.695
O 1.599 0.318 3.388
H 1.488 0.450 -2.704
C 2.071 -1.087 0.837
H -0.904 1.951 1.209
C -0.057 -2.036 0.086
H -0.706 -1.980 -2.470
F -1.896 -1.498 2.245

Structure: C[C@H]1[C@](CN)(C(F)F)CC[C@@](C(=O)O)(C(F)(F)F)[C@]1(C=O)CO

41
C13H18F5NO4
H 0.239 -1.579 2.473
C 1.057 0.041 -1.252
C -2.475 -0.866 0.549
C -0.330 -1.807 -0.193
H 0.549 -2.281 0.244
H -0.619 2.482 1.820
H -1.521 1.197 2.601
F -3.210 -0.300 1.543
H 1.469 3.348 -1.377
H 2.436 0.546 -4.118
C -0.672 1.906 -1.111
C 2.370 -0.533 -0.665
H 0.973 2.916 0.721
H -2.851 -1.876 0.411
F 3.412 0.278 -0.792
O 0.515 1.321 -3.213
C -1.173 1.565 1.640
C -0.283 0.517 0.955
C -0.977 -0.882 0.855
F 2.693 -1.695 -1.242
H 0.497 -1.833 -2.176
O -0.705 3.116 -1.095
H -2.049 1.819 1.049
H -0.796 -3.588 1.890
H -1.023 -2.617 -0.427
H 0.555 0.345 1.633
N -1.438 -2.892 2.241
O 2.418 0.159 -3.234
H -0.819 -0.693 -1.972
H -1.327 -0.959 2.986
O 2.106 2.738 -0.991
C 0.398 1.122 -0.332
C 1.452 2.151 0.116
C 1.311 0.617 -2.646
H 2.216 1.670 0.721
H -1.677 -3.164 3.184
C -0.828 -1.563 2.232
F 2.255 -0.793 0.653
H -1.459 1.335 -1.608
F -2.752 -0.156 -0.586
C 0.060 -1.113 -1.486

Structure: C[C@H]1[C@@](CN)(C(F)F)CC[C@](C(=O)O)(C(F)(F)F)[C@]1(C=O)CO